**Geometry (computed, gas phase, Å, at the energy minimum)**

C=C(C)/C=C/C=C/CC#N, C9H11N

21
C=C(C)/C=C/C=C/CC#N
H -2.163 -2.528 2.535
C -0.266 0.011 0.042
H 0.376 3.863 -2.158
C -1.807 -1.777 1.834
C 1.986 2.610 -2.561
C 0.344 -0.965 0.742
H -1.222 2.019 -1.460
H -0.070 -3.528 2.964
C 0.543 2.832 -2.476
H 1.417 -1.085 0.636
C -0.150 1.878 -1.544
H -1.338 0.152 0.129
H 1.466 -2.900 2.147
H 0.128 2.749 -3.482
C 0.396 -2.826 2.288
C 0.448 0.907 -0.844
C -0.323 -1.892 1.645
H -2.333 -1.912 0.888
H -2.076 -0.793 2.219
N 3.124 2.418 -2.613
H 1.521 0.767 -0.931

Rotational constants (GHz): 3.594, 0.456, 0.407

C=C(C)/C=C/C=C\CC#N, C9H11N

21
C=C(C)/C=C/C=C\CC#N
H 2.041 -0.619 -1.014
H -3.615 0.078 -1.352
H 4.088 1.369 1.316
C -2.954 -0.493 -0.698
N -4.429 -2.237 0.589
H -2.536 0.204 0.025
H 0.733 2.261 1.179
C 3.514 0.778 0.617
H 0.093 -1.545 -2.022
C 0.099 -0.161 -0.372
C 1.440 -0.057 -0.305
C -3.781 -1.464 0.026
H -0.507 0.392 0.334
C -0.562 -1.000 -1.352
H 2.076 2.105 2.315
C 2.173 0.756 0.656
H 0.787 0.898 2.289
H 4.060 0.200 -0.116
C 1.401 1.551 1.668
C -1.884 -1.171 -1.508
H -2.236 -1.847 -2.276

Rotational constants (GHz): 3.177, 0.473, 0.434

C=C(C)/C=C\C=C/CC#N, C9H11N

21
C=C(C)/C=C\C=C/CC#N
C 2.577 -0.046 -0.143
C 0.590 -0.816 1.093
H 2.500 -2.769 1.536
H 3.535 -0.237 -0.606
N -4.910 1.208 -1.135
H -1.421 1.800 -2.082
C -0.512 0.561 -0.664
H -2.553 3.050 -0.206
H 3.391 -2.517 0.029
C -0.446 -0.088 0.634
H 1.732 -3.134 0.001
H 2.216 0.972 -0.137
C 2.413 -2.442 0.498
H 0.260 0.294 -1.375
H 0.457 -1.329 2.040
H -1.323 -0.033 1.267
H -2.484 1.632 0.819
C -2.573 1.960 -0.214
C 1.885 -1.037 0.434
C -3.883 1.543 -0.721
C -1.452 1.429 -1.066

Rotational constants (GHz): 4.060, 0.468, 0.447

C=C(C)/C=C\C=C\CC#N, C9H11N

21
C=C(C)/C=C\C=C\CC#N
C -0.284 1.891 0.156
C -1.192 -1.212 -1.689
C -0.813 0.981 -0.690
C 1.028 2.860 1.919
H 0.537 -0.292 1.904
H -1.525 1.364 -1.414
C 0.687 1.751 1.240
H 0.120 -0.915 -0.098
H 1.741 2.824 2.731
H -1.893 -0.766 -2.385
H 1.846 -0.001 0.765
C -0.573 -0.447 -0.779
H -0.644 -2.932 -2.846
H -1.950 -3.216 -1.719
H -0.630 2.910 0.020
C -0.999 -2.695 -1.841
C 1.298 0.429 1.603
N 0.706 -3.659 -0.105
H 1.991 0.553 2.432
C -0.049 -3.249 -0.878
H 0.598 3.821 1.671

Rotational constants (GHz): 2.522, 0.637, 0.512

C=C(C)/C=C/C=C\CCO, C9H14O

24
C=C(C)/C=C/C=C\CCO
H -2.456 -0.704 4.095
C -0.286 -0.992 -1.349
O 2.738 0.350 -0.764
H 2.959 1.813 -2.124
H 0.108 0.982 2.462
C -1.513 -0.405 2.223
C -1.236 -0.978 0.913
H -1.260 1.259 3.547
C -2.233 -1.103 3.116
C 1.015 0.916 -2.397
C -0.980 0.961 2.540
H -0.131 0.620 0.110
H -1.631 -1.972 0.730
H 2.272 -0.486 -0.673
H 0.501 -1.037 -3.277
C 0.376 -0.439 -2.382
H -0.679 -1.995 -1.473
H -2.612 -2.088 2.878
H 0.899 1.364 -3.385
H 3.005 0.188 -2.814
H -1.369 1.703 1.841
C -0.538 -0.367 -0.064
C 2.505 0.825 -2.077
H 0.546 1.583 -1.675

Rotational constants (GHz): 2.547, 0.564, 0.505

C=C(C)/C=C\C=C/CCO, C9H14O

24
C=C(C)/C=C\C=C/CCO
H -2.171 -0.891 1.834
H -1.754 0.846 -2.101
H 1.615 -0.093 2.130
C 0.385 -1.788 3.528
H 1.638 2.088 -3.618
C 0.667 -0.314 1.652
C 0.968 1.350 -3.181
C -0.132 -1.289 2.392
C -0.710 0.281 -0.393
C -0.855 1.012 -1.517
O 1.797 0.322 -2.674
C -1.488 -1.735 1.927
H -1.432 -2.226 0.956
H -0.159 -2.510 4.122
H -0.426 2.834 -2.522
C 0.120 1.994 -2.088
C 0.436 0.351 0.497
H 1.228 1.019 0.184
H 0.783 2.395 -1.322
H 1.359 -1.481 3.881
H -1.510 -0.399 -0.148
H -1.913 -2.440 2.638
H 0.320 0.969 -3.977
H 1.235 -0.297 -2.199

Rotational constants (GHz): 3.040, 0.531, 0.493